# Enthalpies of isomers, calculated (gas phase, 298.15 K)

## C6H12O4S (±0.009 eV)

isomer: ΔH relative to the lowest isomer listed (eV)
CS(=O)(=O)[C@H]1CCC[C@H](O)O1: 0.000
CS(=O)(=O)[C@H]1CCC[C@@H](O)O1: 0.026

## C13H15NO3 (±0.012 eV)

CC(=O)N[C@H]1CC[C@H](Oc2ccccc2)C1=O: 0.000
CC(=O)N[C@H]1CC[C@@H](Oc2ccccc2)C1=O: 0.045

## C9H10N2O3 (±0.03 eV)

CC(=O)Nc1cccc(N(O)C=O)c1: 0.000
CCNC(=O)c1cccc([N+](=O)[O-])c1: 1.273

## C11H21N3OSSi (±0.03 eV)

C[Si](C)(C)[C@H]1CCCN[C@H]1OCc1cnsn1: 0.000
C[Si](C)(C)[C@H]1C[C@H](CCc2ncsn2)[C@H]1NO: 1.534

## C7H10O3 (±0.009 eV)

CC[C@H]1C[C@H](C=O)C(=O)O1: 0.000
CC[C@H]1C[C@@H](C=O)C(=O)O1: 0.006

## C4H9NS (±0.007 eV)

CSC/C=C\N: 0.000
CSC/C=C/N: 0.031

## C20H26N2O (±0.014 eV)

c1ccc2c(CN[C@H]3C[C@H]4CCCCCC[C@@H]4O3)nccc2c1: 0.000
c1ccc2c(CN[C@H]3C[C@@H]4CCCCCC[C@@H]4O3)nccc2c1: 0.035
c1ccc2c(CN[C@H]3C[C@@H]4CCCCCC[C@H]4O3)nccc2c1: 0.062
c1ccc2c(CN[C@H]3C[C@H]4CCCCCC[C@H]4O3)nccc2c1: 0.106

## C7H11NO (±0.008 eV)

C=C/C=C(\C)NC(C)=O: 0.000
C=C/C=C(/C)NC(C)=O: 0.002